Bond lengths and angles, calculated (isolated molecules, atoms numbered as in the SMILES, hydrogens last)

O[C@@H](Cc1ccco1)[C@@H](O)c1ccc(F)cc1:

bond: length (Å)
- O1-C2: 1.424
- C2-C3: 1.528
- C3-C4: 1.487
- C4:C5: 1.355
- C5:C6: 1.434
- C6:C7: 1.352
- C7:O8: 1.365
- C2-C9: 1.533
- C9-O10: 1.415
- C9-C11: 1.503
- C11:C12: 1.395
- C12:C13: 1.389
- C13:C14: 1.384
- C14-F15: 1.344
- C14:C16: 1.382
- C16:C17: 1.392
- O8:C4: 1.371
- C17:C11: 1.392

angle: value (degrees)
- O1-C2-C3: 112.0
- O1-C2-C9: 109.0
- C3-C2-C9: 114.3
- C2-C3-C4: 114.1
- C3-C4-C5: 133.8
- C3-C4-O8: 116.6
- C5-C4-O8: 109.6
- C4-C5-C6: 106.7
- C5-C6-C7: 106.2
- C6-C7-O8: 110.3
- C7-O8-C4: 107.1
- C2-C9-O10: 108.3
- C2-C9-C11: 111.8
- O10-C9-C11: 109.0

O[C@H](Cc1ccco1)[C@@H](O)c1ccc(F)cc1:

bond: length (Å)
- O1-C2: 1.422
- C2-C3: 1.528
- C3-C4: 1.484
- C4:C5: 1.355
- C5:C6: 1.434
- C6:C7: 1.351
- C7:O8: 1.365
- C2-C9: 1.531
- C9-O10: 1.412
- C9-C11: 1.504
- C11:C12: 1.394
- C12:C13: 1.389
- C13:C14: 1.383
- C14-F15: 1.344
- C14:C16: 1.382
- C16:C17: 1.392
- O8:C4: 1.372
- C17:C11: 1.392

angle: value (degrees)
- O1-C2-C3: 111.8
- O1-C2-C9: 104.4
- C3-C2-C9: 112.7
- C2-C3-C4: 112.8
- C3-C4-C5: 133.7
- C3-C4-O8: 116.7
- C5-C4-O8: 109.6
- C4-C5-C6: 106.7
- C5-C6-C7: 106.2
- C6-C7-O8: 110.4
- C7-O8-C4: 107.1
- C2-C9-O10: 109.9
- C2-C9-C11: 112.2
- O10-C9-C11: 109.6

CNc1ccccc1/C=N/c1nc(C=O)cc(CO)n1:

bond: length (Å)
- C1-N2: 1.440
- N2-C3: 1.351
- C3:C4: 1.411
- C4:C5: 1.381
- C5:C6: 1.398
- C6:C7: 1.379
- C7:C8: 1.405
- C8-C9: 1.437
- C9=N10: 1.293
- N10-C11: 1.393
- C11:N12: 1.333
- N12:C13: 1.337
- C13-C14: 1.494
- C14=O15: 1.206
- C13:C16: 1.382
- C16:C17: 1.393
- C17-C18: 1.507
- C18-O19: 1.400
- C17:N20: 1.327
- C8:C3: 1.425
- N20:C11: 1.342

angle: value (degrees)
- C1-N2-C3: 123.3
- N2-C3-C4: 121.2
- N2-C3-C8: 120.9
- C4-C3-C8: 117.9
- C3-C4-C5: 120.9
- C4-C5-C6: 121.4
- C5-C6-C7: 118.4
- C6-C7-C8: 122.0
- C7-C8-C9: 117.1
- C7-C8-C3: 119.4
- C9-C8-C3: 123.5
- C8-C9-N10: 123.9
- C9-N10-C11: 117.6
- N10-C11-N12: 120.1

CNc1ccccc1/C=N\c1nc(C=O)cc(CO)n1:

bond: length (Å)
- C1-N2: 1.447
- N2-C3: 1.375
- C3:C4: 1.404
- C4:C5: 1.387
- C5:C6: 1.391
- C6:C7: 1.386
- C7:C8: 1.395
- C8-C9: 1.476
- C9=N10: 1.278
- N10-C11: 1.394
- C11:N12: 1.330
- N12:C13: 1.337
- C13-C14: 1.495
- C14=O15: 1.207
- C13:C16: 1.383
- C16:C17: 1.391
- C17-C18: 1.507
- C18-O19: 1.402
- C17:N20: 1.330
- C8:C3: 1.412
- N20:C11: 1.340

angle: value (degrees)
- C1-N2-C3: 121.2
- N2-C3-C4: 120.6
- N2-C3-C8: 121.4
- C4-C3-C8: 117.9
- C3-C4-C5: 121.0
- C4-C5-C6: 121.0
- C5-C6-C7: 118.6
- C6-C7-C8: 121.5
- C7-C8-C9: 116.9
- C7-C8-C3: 119.9
- C9-C8-C3: 123.1
- C8-C9-N10: 127.8
- C9-N10-C11: 120.4
- N10-C11-N12: 117.8